# Binding of pairs of molecules, calculated (gas phase, best geometry found, against the relaxed molecules far apart, machine-learned potential, ±0.4 kJ/mol)

pair: binding energy (kJ/mol) | closest contact
- N with C1CCCC1: 5.9 | H···H 2.33 Å
- FCC(Cl)Cl with CC#N: 22.7 | H···N 2.38 Å